**Calculated isomers of C4H4F2N2O3 (gas phase, 298.15 K, ±0.9 kJ/mol)**

isomer: enthalpy above the lowest of these (kJ/mol)
O=C(C[N+](=O)[O-])/N=C\C(F)F: 6.5
O=C(C[N+](=O)[O-])/N=C/C(F)F: 0.0